**Geometry (computed, isolated molecules, Å, at the energy minimum)**

20
C9H8N2O
C 0.377 0.327 -0.702
C 2.487 -0.807 -1.256
C 1.980 -2.194 -1.121
C -1.813 -0.247 0.151
C -0.371 1.188 1.432
N -2.587 0.662 2.259
H -2.252 0.897 3.178
N 1.569 -3.274 -1.060
H -3.253 -0.092 2.289
C -1.590 0.517 1.298
H -1.027 -0.946 -1.709
O 3.626 -0.553 -0.957
H 1.046 -0.170 -2.679
C 0.597 1.087 0.446
H -0.187 1.789 2.312
H 1.539 1.607 0.572
H -2.753 -0.768 0.030
C -0.838 -0.341 -0.832
H 1.984 1.129 -1.910
C 1.465 0.189 -1.738
SMILES: N#CC(=O)Cc1ccc(N)cc1

24
C7H11NO5
O -1.130 -2.587 -0.446
C -1.100 -1.658 1.815
H -1.352 -1.744 -0.864
C 1.108 1.265 0.228
C 0.670 2.501 -0.525
O -0.587 -0.897 2.619
O -0.798 0.160 -0.678
H -2.976 -1.699 2.589
C 0.931 2.353 -1.999
N -2.376 -2.086 1.885
H 0.129 -3.186 1.007
H 1.000 1.400 1.308
H 1.368 -1.695 -0.583
H 1.518 -1.187 1.103
C 0.280 0.057 -0.120
O 1.538 1.449 -2.510
H -0.393 2.693 -0.388
H 1.204 3.386 -0.179
H 2.157 1.035 0.039
H 0.632 3.204 -3.630
C 0.822 -1.294 0.274
C -0.301 -2.250 0.649
H -2.759 -2.596 1.110
O 0.415 3.376 -2.705
SMILES: NC(=O)[C@@H](O)CC(=O)CCC(=O)O

53
C17H31N3O2
H 0.948 -2.376 5.723
C 3.613 -0.888 -0.553
H 3.676 -0.783 1.592
H -4.861 0.853 -3.690
C 0.772 -1.381 6.147
C -4.105 1.172 -2.973
H -0.238 0.526 3.566
H 0.338 -1.507 7.137
H 0.427 -2.638 0.936
C 0.428 -0.199 4.035
C 2.257 -0.210 -0.716
C 1.120 -1.206 -0.498
H -0.505 -0.070 0.193
C -2.597 3.006 -2.475
H 1.397 0.290 4.156
H 4.684 -2.056 0.921
H -2.464 0.452 -0.801
C -1.458 3.708 -3.236
H -0.814 1.755 -4.041
H 4.415 -0.162 -0.691
H -4.613 1.315 -2.015
H -1.089 2.347 -1.056
C -1.543 1.975 -1.978
H -3.157 2.354 -4.314
H 0.420 2.453 -2.990
O 0.991 -0.876 1.837
C -0.767 -0.366 -1.817
C -3.018 0.111 -2.838
H 2.149 0.221 -1.712
H -0.996 4.489 -2.634
H 2.662 -3.353 0.295
H -1.013 -0.921 5.276
H -2.516 -0.027 -3.797
N -0.089 -0.518 5.353
C -1.994 0.527 -1.788
H 1.170 -1.972 -1.274
C 0.589 -1.382 3.094
N -3.582 2.465 -3.401
C 3.724 -1.550 0.816
C 1.224 -1.887 0.858
O -0.319 -0.829 -2.855
C 2.588 -2.546 1.029
H -3.114 3.571 -1.697
N -0.179 -0.577 -0.612
H 1.330 -2.087 3.481
H 2.157 0.598 0.014
H 2.658 -3.011 2.013
H -0.365 -1.918 2.995
C -0.650 2.389 -3.171
H -3.451 -0.853 -2.564
H 3.734 -1.646 -1.334
H 1.740 -0.894 6.269
H -1.713 4.114 -4.214
SMILES: CNCCO[C@@H]1CCCC[C@@H]1NC(=O)[C@@H]1CCN[C@@H]2CC[C@@H]21

53
C17H31N3O2
H -0.705 1.411 -1.353
H -1.318 4.016 -0.140
C 3.819 -1.649 2.426
C 1.617 0.099 1.561
H -4.475 1.204 0.461
C -1.625 3.457 -1.021
H -3.585 4.004 -2.049
H 0.030 -0.406 0.258
C -2.616 0.134 0.514
C -0.474 1.327 1.267
H 4.806 -1.805 2.861
H -2.359 2.175 1.068
H -4.617 -0.454 -0.091
N -0.307 -1.867 -1.687
H -0.403 -1.652 -3.815
C 2.107 -2.034 -1.262
C 2.884 -0.990 3.436
H -1.080 3.823 -1.890
N -3.889 0.869 -1.510
H 0.394 -0.339 -2.938
C 0.853 -2.754 -1.712
H -1.142 -2.427 -1.587
H 0.674 -3.576 -1.020
C 2.571 -0.523 0.551
C -3.141 3.337 -1.314
H -3.707 0.067 -2.099
C -3.974 0.425 -0.121
O -0.156 2.156 2.111
H -3.728 3.380 -0.397
H 1.024 -3.181 -2.710
H -1.353 -0.490 -2.862
H 2.795 -1.607 4.330
H -2.107 -0.651 -0.053
H -2.750 -0.229 1.535
C -1.791 1.421 0.519
N 0.334 0.298 0.919
H 3.424 -2.632 2.158
H 0.843 -0.248 3.523
C -0.424 -1.057 -2.893
C 3.936 -0.800 1.164
C -2.881 1.880 -1.746
C -1.566 1.917 -0.914
H 2.251 -1.119 -1.845
C 1.508 -0.754 2.822
H 4.405 0.158 1.407
O 1.951 -1.724 0.103
H 1.995 1.085 1.837
H 2.670 0.161 -0.300
H 2.981 -2.674 -1.423
H 4.570 -1.289 0.422
H -2.634 1.868 -2.809
H 1.052 -1.710 2.556
H 3.308 -0.032 3.752
SMILES: CNCCO[C@@H]1CCCC[C@@H]1NC(=O)[C@@H]1CCN[C@H]2CC[C@H]21

25
C9H13BrNP
H -0.007 1.030 1.481
C 0.673 2.809 -1.559
H 0.506 3.797 -1.987
N 0.564 -3.642 2.360
C 0.477 -1.035 1.303
C 0.399 0.350 0.727
C -0.513 0.442 -0.496
C -0.576 -1.549 2.056
H -2.119 2.980 -2.839
H -1.455 -0.950 2.259
H 2.416 -3.800 1.487
C 1.575 -1.862 1.097
C 1.570 -3.142 1.640
H -1.295 -3.254 3.146
H -1.276 1.461 -3.223
H 1.396 2.915 -0.752
H 1.395 0.706 0.463
C -1.855 1.991 -2.467
H 2.421 -1.521 0.517
H -1.455 -0.069 -0.296
H 1.078 2.150 -2.327
P -0.923 2.196 -0.906
C -0.487 -2.841 2.556
Br 0.271 -0.609 -1.966
H -2.778 1.447 -2.274
SMILES: CP(C)[C@@H](Br)Cc1ccncc1